Acidities of CS(=O)(=O)CC=NCS, computed (gas phase, 298.15 K, from a machine-learned potential, ±0.02 eV)

{"ion_formed": "CS(=O)(=O)CC=NC[S-]", "atom": "S", "deprotonation_enthalpy_ev": 14.655}
{"ion_formed": "CS(=O)(=O)[CH-]C=NCS", "atom": "C", "deprotonation_enthalpy_ev": 14.740}
{"ion_formed": "[CH2-]S(=O)(=O)CC=NCS", "atom": "C", "deprotonation_enthalpy_ev": 15.635}